Enthalpies of homolysis, computed (gas phase, 298.15 K, ±0.02 eV):

CS(=O)C1=CCCC1C1CO1

bond: radicals formed | enthalpy of homolysis (eV)
C-S: methyl radical, [CH3] + O=[S]C1=CCCC1C1CO1 | 2.267
C-S: C[S]=O + [C]1=CCCC1C1CO1 | 3.009
C-C: CS(=O)C1=CCC[CH]1 + [CH]1CO1 | 3.627
C-H: CS(=O)C1=CCC[C]1C1CO1 + hydrogen atom, [H] | 3.656
C-H: CS(=O)C1=C[CH]CC1C1CO1 + hydrogen atom, [H] | 3.657
C-H: CS(=O)C1=CC[CH]C1C1CO1 + hydrogen atom, [H] | 4.249
C-H: [CH2]S(=O)C1=CCCC1C1CO1 + hydrogen atom, [H] | 4.422
C-H: CS(=O)C1=CCCC1[C]1CO1 + hydrogen atom, [H] | 4.456
C-H: CS(=O)C1=CCCC1C1[CH]O1 + hydrogen atom, [H] | 4.511
C-H: CS(=O)C1=[C]CCC1C1CO1 + hydrogen atom, [H] | 4.989

CSC1=CCCC1

C-S: methyl radical, [CH3] + [S]C1=CCCC1 | 2.893
C-H: CSC1=C[CH]CC1 + hydrogen atom, [H] | 3.614
C-H: CSC1=CCC[CH]1 + hydrogen atom, [H] | 3.762
C-S: C[S] + [C]1=CCCC1 | 3.932
C-H: [CH2]SC1=CCCC1 + hydrogen atom, [H] | 4.118
C-H: CSC1=CC[CH]C1 + hydrogen atom, [H] | 4.206
C-H: CSC1=[C]CCC1 + hydrogen atom, [H] | 4.960

CSC1=CCCC1C#N

C-S: methyl radical, [CH3] + N#CC1CCC=C1[S] | 2.881
C-H: CSC1=CCC[C]1C#N + hydrogen atom, [H] | 3.429
C-H: CSC1=C[CH]CC1C#N + hydrogen atom, [H] | 3.588
C-S: C[S] + N#CC1[C]=CCC1 | 3.911
C-H: [CH2]SC1=CCCC1C#N + hydrogen atom, [H] | 4.099
C-H: CSC1=CC[CH]C1C#N + hydrogen atom, [H] | 4.278
C-C: CSC1=CCC[CH]1 + [C]#N | 4.539
C-H: CSC1=[C]CCC1C#N + hydrogen atom, [H] | 4.994

CSC1=CCCC1CO

C-S: methyl radical, [CH3] + OCC1CCC=C1[S] | 2.865
C-C: CSC1=CCC[CH]1 + [CH2]O | 3.251
C-H: CSC1=C[CH]CC1CO + hydrogen atom, [H] | 3.620
C-H: CSC1=CCC[C]1CO + hydrogen atom, [H] | 3.757
C-S: C[S] + OCC1[C]=CCC1 | 3.944
C-H: [CH2]SC1=CCCC1CO + hydrogen atom, [H] | 4.158
C-O: [CH2]C1CCC=C1SC + hydroxyl radical, [OH] | 4.178
C-H: CSC1=CCCC1[CH]O + hydrogen atom, [H] | 4.222
C-H: CSC1=CC[CH]C1CO + hydrogen atom, [H] | 4.246
O-H: CSC1=CCCC1C[O] + hydrogen atom, [H] | 4.629
C-H: CSC1=[C]CCC1CO + hydrogen atom, [H] | 4.943

CSC1=CCCC1Cc1ccccc1

C-C: CSC1=CCC[CH]1 + benzyl radical, [CH2]c1ccccc1 | 2.855
C-S: methyl radical, [CH3] + [S]C1=CCCC1Cc1ccccc1 | 2.879
C-H: CSC1=C[CH]CC1Cc1ccccc1 + hydrogen atom, [H] | 3.647
C-H: CSC1=CCC[C]1Cc1ccccc1 + hydrogen atom, [H] | 3.697
C-H: CSC1=CCCC1[CH]c1ccccc1 + hydrogen atom, [H] | 3.935
C-S: C[S] + [C]1=CCCC1Cc1ccccc1 | 3.978
C-H: [CH2]SC1=CCCC1Cc1ccccc1 + hydrogen atom, [H] | 4.120
C-H: CSC1=CC[CH]C1Cc1ccccc1 + hydrogen atom, [H] | 4.231
C-C: [CH2]C1CCC=C1SC + phenyl radical, [c]1ccccc1 | 4.548
C-H: CSC1=CCCC1Cc1[c]cccc1 + hydrogen atom, [H] | 4.863
C-H: CSC1=CCCC1Cc1c[c]ccc1 + hydrogen atom, [H] | 4.869
C-H: CSC1=CCCC1Cc1cc[c]cc1 + hydrogen atom, [H] | 4.889
C-H: CSC1=[C]CCC1Cc1ccccc1 + hydrogen atom, [H] | 4.944

CSC1=CCCC1c1ccc(C(F)(F)F)cc1

C-S: methyl radical, [CH3] + FC(F)(F)c1ccc(C2CCC=C2[S])cc1 | 2.913
C-H: CSC1=CCC[C]1c1ccc(C(F)(F)F)cc1 + hydrogen atom, [H] | 3.450
C-H: CSC1=C[CH]CC1c1ccc(C(F)(F)F)cc1 + hydrogen atom, [H] | 3.609
C-C: CSC1=CCC[CH]1 + FC(F)(F)c1cc[c]cc1 | 3.927
C-S: C[S] + FC(F)(F)c1ccc(C2[C]=CCC2)cc1 | 3.949
C-H: [CH2]SC1=CCCC1c1ccc(C(F)(F)F)cc1 + hydrogen atom, [H] | 4.121
C-H: CSC1=CC[CH]C1c1ccc(C(F)(F)F)cc1 + hydrogen atom, [H] | 4.216
C-C: CSC1=CCCC1c1cc[c]cc1 + F[C](F)F | 4.822
C-H: CSC1=CCCC1c1[c]cc(C(F)(F)F)cc1 + hydrogen atom, [H] | 4.904
C-H: CSC1=CCCC1c1c[c]c(C(F)(F)F)cc1 + hydrogen atom, [H] | 4.934
C-H: CSC1=[C]CCC1c1ccc(C(F)(F)F)cc1 + hydrogen atom, [H] | 4.955
C-F: CSC1=CCCC1c1ccc([C](F)F)cc1 + fluorine atom, [F] | 5.187

CSC1CCC=C1Oc1ccccc1

C-S: C[S] + [CH]1CCC=C1Oc1ccccc1 | 2.601
C-O: CSC1CCC=C1[O] + phenyl radical, [c]1ccccc1 | 3.177
C-S: methyl radical, [CH3] + [S]C1CCC=C1Oc1ccccc1 | 3.237
C-H: CS[C]1CCC=C1Oc1ccccc1 + hydrogen atom, [H] | 3.606
C-O: CSC1[C]=CCC1 + phenoxy radical, [O]c1ccccc1 | 3.648
C-H: CSC1C[CH]C=C1Oc1ccccc1 + hydrogen atom, [H] | 3.651
C-H: [CH2]SC1CCC=C1Oc1ccccc1 + hydrogen atom, [H] | 4.048
C-H: CSC1[CH]CC=C1Oc1ccccc1 + hydrogen atom, [H] | 4.169
C-H: CSC1CCC=C1Oc1c[c]ccc1 + hydrogen atom, [H] | 4.890
C-H: CSC1CCC=C1Oc1cc[c]cc1 + hydrogen atom, [H] | 4.914
C-H: CSC1CCC=C1Oc1[c]cccc1 + hydrogen atom, [H] | 4.934
C-H: CSC1CC[C]=C1Oc1ccccc1 + hydrogen atom, [H] | 5.013

C[Si](C)(C)C1=CCCC1

C-H: C[Si](C)(C)C1=C[CH]CC1 + hydrogen atom, [H] | 3.613
C-H: C[Si](C)(C)C1=CCC[CH]1 + hydrogen atom, [H] | 3.697
C-Si: methyl radical, [CH3] + C[Si](C)C1=CCCC1 | 3.958
C-H: C[Si](C)(C)C1=CC[CH]C1 + hydrogen atom, [H] | 4.192
C-H: [CH2][Si](C)(C)C1=CCCC1 + hydrogen atom, [H] | 4.400
C-Si: C[Si](C)C + [C]1=CCCC1 | 4.594
C-H: C[Si](C)(C)C1=[C]CCC1 + hydrogen atom, [H] | 4.871